## Bonds broken and formed (computed, isolated molecules, 298.15 K, bond dissociation enthalpies in kcal/mol, machine-learned potential, ±0.4 kcal/mol)

N#CCNCCl + F (hydrogen fluoride) -> FCCl + N#CCN
Broken: C-N in N#CCNCCl 86.8, F-H in F (hydrogen fluoride) 136.3
Formed: C-F in FCCl 109.7, N-H in N#CCN 102.7
ΔH = 223.1 - 212.4 = 10.7 kcal/mol